## Conformers of CSCSSCC#N (computed, gas phase, atoms numbered as in the SMILES, hydrogens last, ±0.1 kcal/mol)

conformer: shape | ΔE (kcal/mol)
- 1: C1-S2-C3-S4 -77°; S2-C3-S4-S5 166°; C3-S4-S5-C6 -93°; S4-S5-C6-C7 59° | 0.00
- 2: C1-S2-C3-S4 -63°; S2-C3-S4-S5 -68°; C3-S4-S5-C6 87°; S4-S5-C6-C7 49° | 0.38
- 3: C1-S2-C3-S4 -76°; S2-C3-S4-S5 166°; C3-S4-S5-C6 90°; S4-S5-C6-C7 -64° | 0.79
- 4: C1-S2-C3-S4 66°; S2-C3-S4-S5 64°; C3-S4-S5-C6 93°; S4-S5-C6-C7 -62° | 1.09
- 5: C1-S2-C3-S4 66°; S2-C3-S4-S5 68°; C3-S4-S5-C6 -92°; S4-S5-C6-C7 -175° | 1.67